A relaxed molecule, calculated positions (bohr). Atoms in the order of the SMILES, hydrogens last

**CS(=O)(=O)[C@@H](O)/C=C/c1ccncc1**

atom,x (bohr),y (bohr),z (bohr)
C1,-2.757,-4.707,-1.985
S2,-3.204,-5.059,1.299
O3,-5.486,-3.797,2.034
O4,-2.804,-7.672,1.933
C5,-0.565,-3.386,2.710
O6,1.666,-4.669,2.142
C7,-0.490,-0.714,1.839
C8,1.482,0.276,0.610
C9,1.640,2.882,-0.318
C10,-0.384,4.576,-0.284
C11,-0.036,7.002,-1.211
N12,2.144,7.858,-2.163
C13,4.070,6.232,-2.199
C14,3.914,3.763,-1.316
H15,-3.084,-2.751,-2.508
H16,-4.139,-5.946,-2.865
H17,-0.848,-5.303,-2.454
H18,-1.054,-3.482,4.724
H19,1.419,-6.411,2.614
H20,-2.163,0.378,2.270
H21,3.116,-0.908,0.277
H22,-2.215,4.033,0.436
H23,-1.590,8.333,-1.200
H24,5.825,6.937,-2.976
H25,5.549,2.541,-1.401

Double bonds: S2=O3, S2=O4, C7=C8
Aromatic bonds: C9:C10, C9:C14, C10:C11, C11:N12, N12:C13, C13:C14